Geometry and vibrations (calculated, gas phase, Å, at the energy minimum)

C=C(CCl)CO/C=C/[Si](C)(C)C, C9H17ClOSi:

29
C=C(CCl)CO/C=C/[Si](C)(C)C C9H17ClOSi
H -2.170 1.139 -3.296
C 0.412 -0.236 0.518
H 0.444 0.790 0.870
H -3.007 2.695 -3.529
C -3.361 3.037 -0.990
C -0.472 -0.566 -0.433
C 1.300 -3.144 0.443
C -2.374 2.313 -1.518
H -3.495 3.104 0.080
C 3.346 -0.920 0.907
H 3.529 0.068 1.332
Cl -0.664 2.913 -3.540
H 0.291 -3.509 0.635
O -1.378 0.231 -1.052
H 1.449 -3.110 -0.637
H -1.635 1.693 0.392
H 4.066 -1.611 1.349
C -2.213 2.182 -2.996
H -0.555 -1.571 -0.824
H 1.459 -0.629 3.561
H 3.546 -0.863 -0.164
H -4.054 3.581 -1.617
H 1.999 -3.878 0.848
H -0.376 2.013 -0.821
C 1.330 -1.599 3.078
C -1.376 1.599 -0.665
Si 1.591 -1.475 1.232
H 2.044 -2.291 3.528
H 0.325 -1.955 3.309

Vibrational wavenumbers, cm⁻¹: 20, 24, 55, 75, 84, 121, 154, 155, 171, 176, 181, 188, 201, 214, 255, 272, 314, 330, 406, 451, 522, 590, 642, 675, 688, 700, 701, 753, 758, 782, 815, 819, 861, 864, 884, 902, 933, 947, 984, 1004, 1012, 1052, 1184, 1190, 1258, 1261, 1286, 1287, 1291, 1294, 1343, 1376, 1407, 1458, 1460, 1460, 1462, 1471, 1472, 1479, 1490, 1510, 1643, 1711, 3023, 3026, 3026, 3028, 3075, 3102, 3107, 3108, 3110, 3112, 3114, 3115, 3150, 3150, 3169, 3190, 3241
Zero-point energy: 630 kJ/mol
Entropy at 298.15 K (vibrations below 60 cm^-1 counted as 60): 546.9 J/(mol K)
Rotational constants (GHz): 1.288, 0.250, 0.233

C=C(CCl)CO/C=C\[Si](C)(C)C, C9H17ClOSi:

29
C=C(CCl)CO/C=C\[Si](C)(C)C C9H17ClOSi
C -0.053 0.649 -2.482
H -0.326 2.035 -0.053
C -0.315 2.662 -0.940
H 1.503 -3.364 0.553
H 0.948 0.881 -2.839
H -0.905 3.557 -0.773
C -0.097 -2.142 3.121
H -0.590 0.098 -3.258
C -0.793 1.910 -2.138
H -2.343 3.257 -2.622
C -0.996 -0.716 -0.822
C 1.100 0.386 1.892
C 1.831 -2.343 0.755
O 0.145 -0.174 -1.337
H 1.448 0.874 0.980
H 0.324 1.010 2.340
Cl 1.389 3.189 -1.146
Si 0.467 -1.335 1.533
H -1.857 -0.675 -1.483
C -1.010 -1.264 0.396
H -2.208 1.753 -3.689
H -0.476 -3.148 2.937
C -1.838 2.329 -2.852
H 0.724 -2.221 3.836
H -1.958 -1.704 0.687
H -0.895 -1.566 3.593
H 2.700 -2.393 1.413
H 1.939 0.349 2.589
H 2.143 -1.895 -0.189

Vibrational wavenumbers, cm⁻¹: 30, 34, 42, 78, 86, 105, 156, 169, 170, 177, 189, 203, 212, 226, 230, 260, 346, 396, 417, 467, 555, 599, 657, 678, 686, 699, 703, 716, 740, 774, 783, 795, 855, 864, 865, 876, 935, 947, 954, 976, 995, 1059, 1130, 1190, 1221, 1282, 1285, 1292, 1294, 1306, 1343, 1386, 1405, 1455, 1457, 1462, 1465, 1468, 1472, 1482, 1491, 1497, 1653, 1704, 3023, 3025, 3027, 3038, 3093, 3103, 3108, 3108, 3110, 3113, 3118, 3119, 3128, 3146, 3161, 3164, 3237
Zero-point energy: 630 kJ/mol
Entropy at 298.15 K (vibrations below 60 cm^-1 counted as 60): 541.8 J/(mol K)
Rotational constants (GHz): 1.093, 0.378, 0.330

COO/C=C/CCN, C5H11NO2:

19
COO/C=C/CCN C5H11NO2
H 0.431 -1.968 -0.245
C -0.068 -1.058 -0.554
C 1.540 1.071 1.707
H -2.808 -1.197 -2.893
O -0.521 -1.237 -1.833
H 2.446 0.609 -0.056
H 1.851 1.159 2.748
H -3.082 0.537 -2.580
H 1.181 2.056 1.402
N 2.716 0.754 0.910
C -0.193 0.013 0.226
H -0.691 0.893 -0.157
H 3.121 -0.118 1.225
H 0.750 -0.924 1.897
H -2.889 -0.592 -1.212
O -1.201 -0.046 -2.282
H -0.389 0.346 2.322
C 0.387 0.065 1.605
C -2.581 -0.363 -2.232

Vibrational wavenumbers, cm⁻¹: 48, 52, 81, 141, 204, 246, 268, 282, 351, 364, 465, 502, 655, 801, 829, 853, 874, 897, 948, 1014, 1043, 1051, 1125, 1131, 1183, 1192, 1219, 1250, 1294, 1328, 1370, 1389, 1399, 1454, 1478, 1484, 1501, 1518, 1667, 1719, 3018, 3034, 3040, 3066, 3091, 3118, 3142, 3188, 3195, 3490, 3574
Zero-point energy: 428 kJ/mol
Entropy at 298.15 K (vibrations below 60 cm^-1 counted as 60): 407.7 J/(mol K)
Rotational constants (GHz): 4.747, 0.844, 0.812

COO/C=C\CCN, C5H11NO2:

19
COO/C=C\CCN C5H11NO2
H 0.593 3.019 0.888
O 1.224 0.707 0.042
C -1.048 -2.056 0.780
C 0.724 0.161 -1.114
H -1.762 -2.174 1.595
H -0.698 -1.009 -2.031
H -1.242 -2.864 0.072
H 0.975 -2.150 0.579
C -0.428 -0.511 -1.108
H -1.117 0.094 0.811
H -2.348 -0.653 -0.210
H 0.056 2.804 -0.805
C -1.299 -0.706 0.091
O 1.884 1.953 -0.327
H 1.359 0.283 -1.980
H 1.422 3.887 -0.432
H 0.501 -1.509 1.983
C 0.913 2.968 -0.151
N 0.290 -2.243 1.319

Vibrational wavenumbers, cm⁻¹: 42, 46, 77, 125, 180, 238, 250, 297, 368, 427, 461, 562, 633, 776, 830, 841, 894, 901, 942, 995, 1033, 1039, 1076, 1133, 1184, 1194, 1215, 1251, 1276, 1344, 1384, 1398, 1415, 1453, 1478, 1487, 1501, 1519, 1668, 1695, 3028, 3034, 3043, 3082, 3094, 3110, 3142, 3174, 3205, 3494, 3575
Zero-point energy: 428 kJ/mol
Entropy at 298.15 K (vibrations below 60 cm^-1 counted as 60): 408.3 J/(mol K)
Rotational constants (GHz): 3.981, 1.012, 0.954